Conformers, calculated (isolated molecules, atoms numbered as in the SMILES, hydrogens last, ±0.1 kcal/mol):

**CS(=O)(=O)/C(=N\O)c1cnc[nH]1**

| conformer | shape | energy above the lowest (kcal/mol) |
| --- | --- | --- |
| 1 | C1-S2-C5-N6 -102°; C5-N6-O7-H16 -5°; S2-C5-C8-C9 10°; hydrogen bond O7-H···O4 1.73 Å | 0.00 |
| 2 | C1-S2-C5-N6 -62°; C5-N6-O7-H16 -177°; S2-C5-C8-C9 -178°; hydrogen bond N12-H···O4 1.96 Å | 0.26 |
| 3 | C1-S2-C5-N6 -62°; C5-N6-O7-H16 -177°; S2-C5-C8-C9 -5° | 1.03 |

**CS(=O)(=O)/C(=N/O)c1ncon1**

| conformer | shape | energy above the lowest (kcal/mol) |
| --- | --- | --- |
| 1 | C1-S2-C5-N6 0°; C5-N6-O7-H16 0°; S2-C5-C8-N9 1°; hydrogen bond O7-H···N12 1.80 Å | 0.00 |
| 2 | C1-S2-C5-N6 0°; C5-N6-O7-H16 0°; S2-C5-C8-N9 180°; hydrogen bond O7-H···N9 1.81 Å | 0.05 |
| 3 | C1-S2-C5-N6 -103°; C5-N6-O7-H16 -180°; S2-C5-C8-N9 -46° | 0.90 |
| 4 | C1-S2-C5-N6 -105°; C5-N6-O7-H16 179°; S2-C5-C8-N9 116° | 0.97 |
| 5 | C1-S2-C5-N6 12°; C5-N6-O7-H16 -178°; S2-C5-C8-N9 -23° | 1.82 |